# Conformers (calculated, isolated molecules, atoms numbered as in the SMILES, hydrogens last, ±0.4 kJ/mol)

## C=C[C@H](O/C=C/S)B(O)O

{"conformer": "1", "shape": "C1-C2-C3-O4 -146°; C2-C3-O4-C5 72°; C3-O4-C5-C6 -1°; C5-C6-S7-H17 -116°; C2-C3-B8-O9 117°", "energy_above_the_lowest_kj_per_mol": 0.0}
{"conformer": "2", "shape": "C1-C2-C3-O4 -128°; C2-C3-O4-C5 66°; C3-O4-C5-C6 -178°; C5-C6-S7-H17 -117°; C2-C3-B8-O9 -60°", "energy_above_the_lowest_kj_per_mol": 2.6}
{"conformer": "3", "shape": "C1-C2-C3-O4 -136°; C2-C3-O4-C5 170°; C3-O4-C5-C6 0°; C5-C6-S7-H17 -113°; C2-C3-B8-O9 -89°", "energy_above_the_lowest_kj_per_mol": 3.9}

## C=C[C@H](O/C=C\S)C(F)F

{"conformer": "1", "shape": "C1-C2-C3-O4 -5°; C2-C3-O4-C5 148°; C3-O4-C5-C6 177°; C5-C6-S7-H17 -4°; C2-C3-C8-F9 -58°", "energy_above_the_lowest_kj_per_mol": 0.0}
{"conformer": "2", "shape": "C1-C2-C3-O4 -125°; C2-C3-O4-C5 70°; C3-O4-C5-C6 179°; C5-C6-S7-H17 -4°; C2-C3-C8-F9 -58°", "energy_above_the_lowest_kj_per_mol": 2.6}
{"conformer": "3", "shape": "C1-C2-C3-O4 -7°; C2-C3-O4-C5 157°; C3-O4-C5-C6 146°; C5-C6-S7-H17 -2°; C2-C3-C8-F9 54°", "energy_above_the_lowest_kj_per_mol": 3.6}
{"conformer": "4", "shape": "C1-C2-C3-O4 -125°; C2-C3-O4-C5 68°; C3-O4-C5-C6 158°; C5-C6-S7-H17 -171°; C2-C3-C8-F9 -69°", "energy_above_the_lowest_kj_per_mol": 6.1}
{"conformer": "5", "shape": "C1-C2-C3-O4 131°; C2-C3-O4-C5 148°; C3-O4-C5-C6 177°; C5-C6-S7-H17 2°; C2-C3-C8-F9 -66°", "energy_above_the_lowest_kj_per_mol": 7.9}

## C=C[C@H](O/C=C/S)N(C)C

{"conformer": "1", "shape": "C1-C2-C3-O4 -2°; C2-C3-O4-C5 85°; C3-O4-C5-C6 -172°; C5-C6-S7-H17 114°; C2-C3-N8-C9 -170°", "energy_above_the_lowest_kj_per_mol": 0.0}
{"conformer": "2", "shape": "C1-C2-C3-O4 -143°; C2-C3-O4-C5 77°; C3-O4-C5-C6 -4°; C5-C6-S7-H17 116°; C2-C3-N8-C9 57°", "energy_above_the_lowest_kj_per_mol": 3.2}
{"conformer": "3", "shape": "C1-C2-C3-O4 0°; C2-C3-O4-C5 82°; C3-O4-C5-C6 -168°; C5-C6-S7-H17 -5°; C2-C3-N8-C9 62°", "energy_above_the_lowest_kj_per_mol": 8.3}
{"conformer": "4", "shape": "C1-C2-C3-O4 -136°; C2-C3-O4-C5 172°; C3-O4-C5-C6 -160°; C5-C6-S7-H17 1°; C2-C3-N8-C9 52°", "energy_above_the_lowest_kj_per_mol": 11.9}
{"conformer": "5", "shape": "C1-C2-C3-O4 -151°; C2-C3-O4-C5 76°; C3-O4-C5-C6 -5°; C5-C6-S7-H17 -8°; C2-C3-N8-C9 -175°", "energy_above_the_lowest_kj_per_mol": 12.0}